Proton affinities of COCC=CCCO, computed (gas phase, 298.15 K, ±1.9 kJ/mol):

| ion formed | atom | proton affinity (kJ/mol) |
| --- | --- | --- |
| C[OH+]CC=CCCO | O | 899.6 |